Reaction enthalpies from bond strengths, calculated (gas phase, 298.15 K, bond dissociation enthalpies in kJ/mol, machine-learned potential, ±2 kJ/mol)

O=C(O)CNC(=O)CCO + S -> O=C(O)CNS + O=CCCO: ΔH 145.6 kJ/mol
  broken: N-C in O=C(O)CNC(=O)CCO 413.2, S-H in S 380.5
  formed: N-S in O=C(O)CNS 271.5, C-H in O=CCCO 376.6

CC(=O)NCC(=O)Nc1cccc(C#N)c1 + F -> CC(=O)NCC(=O)F + N#Cc1cccc(N)c1: ΔH 46.1 kJ/mol
  broken: C-N in CC(=O)NCC(=O)Nc1cccc(C#N)c1 373.5, F-H in F 570.3
  formed: C-F in CC(=O)NCC(=O)F 508.9, N-H in N#Cc1cccc(N)c1 388.8

O=Cc1cncc(Cc2ccccc2)c1 + Cl -> O=Cc1cncc(Cl)c1 + Cc1ccccc1: ΔH 38.2 kJ/mol
  broken: C-C in O=Cc1cncc(Cc2ccccc2)c1 383.7, Cl-H in Cl 431.1
  formed: C-Cl in O=Cc1cncc(Cl)c1 401.9, C-H in Cc1ccccc1 374.7

O=C(O)COC(=O)CN[N+](=O)[O-] + CCl -> COC(=O)CN[N+](=O)[O-] + O=C(O)CCl: ΔH 12.9 kJ/mol
  broken: O-C in O=C(O)COC(=O)CN[N+](=O)[O-] 361.4, C-Cl in CCl 349.7
  formed: O-C in COC(=O)CN[N+](=O)[O-] 380.7, C-Cl in O=C(O)CCl 317.5

CCC(Cl)CC(=O)O + [H][H] -> Cl + CCCCC(=O)O: ΔH -55.6 kJ/mol
  broken: Cl-C in CCC(Cl)CC(=O)O 356.0, H-H in [H][H] 435.4
  formed: Cl-H in Cl 431.1, C-H in CCCCC(=O)O 415.9

c1nc(C2CC2)co1 + CCl -> C + Clc1nc(C2CC2)co1: ΔH -3.2 kJ/mol
  broken: H-C in c1nc(C2CC2)co1 489.5, C-Cl in CCl 349.7
  formed: H-C in C 438.0, C-Cl in Clc1nc(C2CC2)co1 404.4

O=C(CCF)NO + C -> CO + NC(=O)CCF: ΔH -121.6 kJ/mol
  broken: O-N in O=C(CCF)NO 296.8, C-H in C 438.0
  formed: O-C in CO 384.1, N-H in NC(=O)CCF 472.3